Acidities of Nc1cccnc1Cl, calculated (isolated molecules, 298.15 K, machine-learned potential, ±0.5 kcal/mol)

| ion formed | atom | deprotonation enthalpy (kcal/mol) |
| --- | --- | --- |
| [NH-]c1cccnc1Cl | N | 355.0 |